Calculated effects of one substituent (isolated molecules, 298.15 K, ±2 kJ/mol):

**Addition of hydrogen cyanide to the carbonyl group with C#N**

substituent	molecule	product	reaction enthalpy (kJ/mol)
carbamoyl	NC(=O)C(C=O)CCF	N#CC(O)C(CCF)C(N)=O	-59.0
cyclobutyl	O=CC(CCF)C1CCC1	N#CC(O)C(CCF)C1CCC1	-57.8
propynyl	CC#CC(C=O)CCF	CC#CC(CCF)C(O)C#N	-57.7
mercapto	O=CC(S)CCF	N#CC(O)C(S)CCF	-56.2
methyl	CC(C=O)CCF	CC(CCF)C(O)C#N	-55.0
H	O=CCCCF	N#CC(O)CCCF	-54.4
cyano	N#CC(C=O)CCF	N#CC(O)C(C#N)CCF	-53.0
dimethylphosphino	CP(C)C(C=O)CCF	CP(C)C(CCF)C(O)C#N	-46.3

**Bond dissociation enthalpy**

substituent	molecule	product	bond dissociation enthalpy (kJ/mol)
methoxy	COc1cccc(OCC(C)(C)C)c1	COc1cccc([O])c1 + [CH2]C(C)(C)C	282.2
dimethylamino	CN(C)c1cccc(OCC(C)(C)C)c1	CN(C)c1cccc([O])c1 + [CH2]C(C)(C)C	284.0
amino	CC(C)(C)COc1cccc(N)c1	[CH2]C(C)(C)C + Nc1cccc([O])c1	284.5
methylthio	CSc1cccc(OCC(C)(C)C)c1	CSc1cccc([O])c1 + [CH2]C(C)(C)C	284.8
tert-butyl	CC(C)(C)COc1cccc(C(C)(C)C)c1	[CH2]C(C)(C)C + CC(C)(C)c1cccc([O])c1	284.8
methyl	Cc1cccc(OCC(C)(C)C)c1	Cc1cccc([O])c1 + [CH2]C(C)(C)C	285.2
aminomethyl	CC(C)(C)COc1cccc(CN)c1	[CH2]C(C)(C)C + NCc1cccc([O])c1	285.6
isopropyl	CC(C)c1cccc(OCC(C)(C)C)c1	CC(C)c1cccc([O])c1 + [CH2]C(C)(C)C	285.7
ethyl	CCc1cccc(OCC(C)(C)C)c1	CCc1cccc([O])c1 + [CH2]C(C)(C)C	285.7
hydroxy	CC(C)(C)COc1cccc(O)c1	[CH2]C(C)(C)C + [O]c1cccc(O)c1	285.8
cyclopropyl	CC(C)(C)COc1cccc(C2CC2)c1	[CH2]C(C)(C)C + [O]c1cccc(C2CC2)c1	286.1
H	CC(C)(C)COc1ccccc1	[CH2]C(C)(C)C + [O]c1ccccc1	287.2
hydroxymethyl	CC(C)(C)COc1cccc(CO)c1	[CH2]C(C)(C)C + [O]c1cccc(CO)c1	288.1
phenyl	CC(C)(C)COc1cccc(-c2ccccc2)c1	[CH2]C(C)(C)C + [O]c1cccc(-c2ccccc2)c1	288.7
mercapto	CC(C)(C)COc1cccc(S)c1	[CH2]C(C)(C)C + [O]c1cccc(S)c1	288.8
acetoxy	CC(=O)Oc1cccc(OCC(C)(C)C)c1	CC(=O)Oc1cccc([O])c1 + [CH2]C(C)(C)C	289.2
vinyl	C=Cc1cccc(OCC(C)(C)C)c1	C=Cc1cccc([O])c1 + [CH2]C(C)(C)C	289.7
acetamido	CC(=O)Nc1cccc(OCC(C)(C)C)c1	CC(=O)Nc1cccc([O])c1 + [CH2]C(C)(C)C	290.5
fluoro	CC(C)(C)COc1cccc(F)c1	[CH2]C(C)(C)C + [O]c1cccc(F)c1	291.5
ethynyl	C#Cc1cccc(OCC(C)(C)C)c1	C#Cc1cccc([O])c1 + [CH2]C(C)(C)C	292.2
carbamoyl	CC(C)(C)COc1cccc(C(N)=O)c1	[CH2]C(C)(C)C + NC(=O)c1cccc([O])c1	292.4
chloro	CC(C)(C)COc1cccc(Cl)c1	[CH2]C(C)(C)C + [O]c1cccc(Cl)c1	292.5
bromo	CC(C)(C)COc1cccc(Br)c1	[CH2]C(C)(C)C + [O]c1cccc(Br)c1	292.6
acetyl	CC(=O)c1cccc(OCC(C)(C)C)c1	CC(=O)c1cccc([O])c1 + [CH2]C(C)(C)C	293.2
methoxycarbonyl	COC(=O)c1cccc(OCC(C)(C)C)c1	COC(=O)c1cccc([O])c1 + [CH2]C(C)(C)C	294.0
carboxy	CC(C)(C)COc1cccc(C(=O)O)c1	[CH2]C(C)(C)C + [O]c1cccc(C(=O)O)c1	295.6
formyl	CC(C)(C)COc1cccc(C=O)c1	[CH2]C(C)(C)C + [O]c1cccc(C=O)c1	296.2
trifluoromethyl	CC(C)(C)COc1cccc(C(F)(F)F)c1	[CH2]C(C)(C)C + [O]c1cccc(C(F)(F)F)c1	296.4
cyano	CC(C)(C)COc1cccc(C#N)c1	[CH2]C(C)(C)C + N#Cc1cccc([O])c1	300.3
methylsulfonyl	CC(C)(C)COc1cccc(S(C)(=O)=O)c1	[CH2]C(C)(C)C + CS(=O)(=O)c1cccc([O])c1	300.4
nitro	CC(C)(C)COc1cccc([N+](=O)[O-])c1	[CH2]C(C)(C)C + [O]c1cccc([N+](=O)[O-])c1	302.1

substituent	molecule	product	bond dissociation enthalpy (kJ/mol)
vinyl	C=CCNC(=O)c1cccc(Br)c1	C=C[CH]NC(=O)c1cccc(Br)c1 + [H]	331.8
formyl	O=CCNC(=O)c1cccc(Br)c1	O=C[CH]NC(=O)c1cccc(Br)c1 + [H]	334.6
ethynyl	C#CCNC(=O)c1cccc(Br)c1	C#C[CH]NC(=O)c1cccc(Br)c1 + [H]	343.8
phenyl	O=C(NCc1ccccc1)c1cccc(Br)c1	O=C(N[CH]c1ccccc1)c1cccc(Br)c1 + [H]	343.9
carboxy	O=C(O)CNC(=O)c1cccc(Br)c1	O=C(O)[CH]NC(=O)c1cccc(Br)c1 + [H]	351.0
methoxycarbonyl	COC(=O)CNC(=O)c1cccc(Br)c1	COC(=O)[CH]NC(=O)c1cccc(Br)c1 + [H]	352.5
carbamoyl	NC(=O)CNC(=O)c1cccc(Br)c1	NC(=O)[CH]NC(=O)c1cccc(Br)c1 + [H]	353.7
cyano	N#CCNC(=O)c1cccc(Br)c1	N#C[CH]NC(=O)c1cccc(Br)c1 + [H]	353.7
nitro	O=C(NC[N+](=O)[O-])c1cccc(Br)c1	O=C(N[CH][N+](=O)[O-])c1cccc(Br)c1 + [H]	367.7
methylthio	CSCNC(=O)c1cccc(Br)c1	CS[CH]NC(=O)c1cccc(Br)c1 + [H]	381.4
acetamido	CC(=O)NCNC(=O)c1cccc(Br)c1	CC(=O)N[CH]NC(=O)c1cccc(Br)c1 + [H]	384.1
aminomethyl	NCCNC(=O)c1cccc(Br)c1	NC[CH]NC(=O)c1cccc(Br)c1 + [H]	384.5
cyclopropyl	O=C(NCC1CC1)c1cccc(Br)c1	O=C(N[CH]C1CC1)c1cccc(Br)c1 + [H]	385.0
mercapto	O=C(NCS)c1cccc(Br)c1	O=C(N[CH]S)c1cccc(Br)c1 + [H]	385.8
dimethylamino	CN(C)CNC(=O)c1cccc(Br)c1	CN(C)[CH]NC(=O)c1cccc(Br)c1 + [H]	386.6
methyl	CCNC(=O)c1cccc(Br)c1	C[CH]NC(=O)c1cccc(Br)c1 + [H]	387.0
hydroxy	O=C(NCO)c1cccc(Br)c1	O=C(N[CH]O)c1cccc(Br)c1 + [H]	387.6
ethyl	CCCNC(=O)c1cccc(Br)c1	CC[CH]NC(=O)c1cccc(Br)c1 + [H]	388.8
hydroxymethyl	O=C(NCCO)c1cccc(Br)c1	O=C(N[CH]CO)c1cccc(Br)c1 + [H]	388.8
benzyl	O=C(NCCc1ccccc1)c1cccc(Br)c1	O=C(N[CH]Cc1ccccc1)c1cccc(Br)c1 + [H]	389.0
methylsulfonyl	CS(=O)(=O)CNC(=O)c1cccc(Br)c1	CS(=O)(=O)[CH]NC(=O)c1cccc(Br)c1 + [H]	389.3
amino	NCNC(=O)c1cccc(Br)c1	N[CH]NC(=O)c1cccc(Br)c1 + [H]	389.5
isopropyl	CC(C)CNC(=O)c1cccc(Br)c1	CC(C)[CH]NC(=O)c1cccc(Br)c1 + [H]	391.1
H	CNC(=O)c1cccc(Br)c1	[CH2]NC(=O)c1cccc(Br)c1 + [H]	391.2
tert-butyl	CC(C)(C)CNC(=O)c1cccc(Br)c1	CC(C)(C)[CH]NC(=O)c1cccc(Br)c1 + [H]	393.7
methoxy	COCNC(=O)c1cccc(Br)c1	CO[CH]NC(=O)c1cccc(Br)c1 + [H]	394.2
chloro	O=C(NCCl)c1cccc(Br)c1	O=C(N[CH]Cl)c1cccc(Br)c1 + [H]	394.9
trifluoromethyl	O=C(NCC(F)(F)F)c1cccc(Br)c1	O=C(N[CH]C(F)(F)F)c1cccc(Br)c1 + [H]	395.2
bromo	O=C(NCBr)c1cccc(Br)c1	O=C(N[CH]Br)c1cccc(Br)c1 + [H]	399.3
acetoxy	CC(=O)OCNC(=O)c1cccc(Br)c1	CC(=O)O[CH]NC(=O)c1cccc(Br)c1 + [H]	408.9
fluoro	O=C(NCF)c1cccc(Br)c1	O=C(N[CH]F)c1cccc(Br)c1 + [H]	412.3